Proton affinities, computed (isolated molecules, 298.15 K, ±2 kJ/mol):

**NCC(O)S**

| ion formed | atom | proton affinity (kJ/mol) |
| --- | --- | --- |
| [NH3+]CC(O)S | N | 914 |
| NCC(O)[SH2+] | S | 809 |

**Nc1ccc(C(O)CC=O)cc1**

| ion formed | atom | proton affinity (kJ/mol) |
| --- | --- | --- |
| [NH3+]c1ccc(C(O)CC=O)cc1 | N | 885 |
| Nc1ccc(C([OH2+])CC=O)cc1 | O | 869 |
| Nc1ccc(C(O)CC=[OH+])cc1 | O | 866 |

**Nc1ccc(C(O)COC(F)(F)F)cc1**

| ion formed | atom | proton affinity (kJ/mol) |
| --- | --- | --- |
| [NH3+]c1ccc(C(O)COC(F)(F)F)cc1 | N | 872 |

**Nc1ccc(C(O)Cc2cccs2)cc1**

| ion formed | atom | proton affinity (kJ/mol) |
| --- | --- | --- |
| [NH3+]c1ccc(C(O)Cc2cccs2)cc1 | N | 891 |